# Bond strengths of C=CCC(F)(F)F (computed, gas phase, 298.15 K, from a machine-learned potential, ±0.4 kcal/mol)

{"bond": "C-F", "radicals_formed": "C=CC[C](F)F + fluorine atom ([F])", "bond_dissociation_enthalpy_kcal_per_mol": 127.8}
{"bond": "C-H", "radicals_formed": "[CH]=CCC(F)(F)F + hydrogen atom ([H])", "bond_dissociation_enthalpy_kcal_per_mol": 111.6}
{"bond": "C-H", "radicals_formed": "C=[C]CC(F)(F)F + hydrogen atom ([H])", "bond_dissociation_enthalpy_kcal_per_mol": 109.7}
{"bond": "C-C", "radicals_formed": "vinyl radical ([CH]=C) + [CH2]C(F)(F)F", "bond_dissociation_enthalpy_kcal_per_mol": 103.3}
{"bond": "C-H", "radicals_formed": "C=C[CH]C(F)(F)F + hydrogen atom ([H])", "bond_dissociation_enthalpy_kcal_per_mol": 88.1}
{"bond": "C-C", "radicals_formed": "allyl radical ([CH2]C=C) + F[C](F)F", "bond_dissociation_enthalpy_kcal_per_mol": 86.3}